Calculated enthalpies of isomers (isolated molecules, 298.15 K, machine-learned potential, ±0.008 eV)

**C5H10N2O2**

isomer: ΔH relative to the lowest isomer listed (eV)
- CO[C@@H]1C(=O)N[C@@H]1CN: 0.000
- CO[C@@H]1C(=O)N[C@H]1CN: 0.019

**C12H10O3**

- C=C/C=C(\C(=O)O)C(=O)c1ccccc1: 0.000
- C=C/C=C(/C(=O)O)C(=O)c1ccccc1: 0.044

**C6H6FNS**

- F[N@@]1C[C@@H]1c1cccs1: 0.000
- F[N@@]1C[C@H]1c1cccs1: 0.062